**Calculated bonds broken and formed (isolated molecules, 298.15 K, bond dissociation enthalpies in kJ/mol, ±2 kJ/mol)**

CSC(N)C(=O)NCS(C)(=O)=O + O → CS(=O)(=O)CNC(=O)C(N)O + CS; broken C-S in CSC(N)C(=O)NCS(C)(=O)=O 250.9, O-H in O 496.4; formed C-O in CS(=O)(=O)CNC(=O)C(N)O 368.7, S-H in CS 360.3; ΔH 747.3 - 729.0 = 18.3 kJ/mol

CSC(N)C(=O)NC[N+](=O)[O-] + N → CSN + NCC(=O)NC[N+](=O)[O-]; broken S-C in CSC(N)C(=O)NC[N+](=O)[O-] 232.2, N-H in N 448.6; formed S-N in CSN 280.9, C-H in NCC(=O)NC[N+](=O)[O-] 344.3; ΔH 680.8 - 625.2 = 55.6 kJ/mol